Electron affinities of radicals (calculated, isolated molecules, 298.15 K, ±0.5 kcal/mol):

radical: anion; electron affinity (kcal/mol)
[NH]CC1CCCOC1: [NH-]CC1CCCOC1; 20.5
CC1CCCNC[N]C1: CC1CCCNC[N-]C1; 21.3
CC(C)CN[CH]C=O: CC(C)CN[CH-]C=O; 25.6
CC1CCC[N]CNC1: CC1CCC[N-]CNC1; 25.7
C=CCNC(=O)[C](N)S: C=CCNC(=O)[C-](N)S; 30.2
CC(C)C[N]CC=O: CC(C)C[N-]CC=O; 32.6
O=CC(=O)[C]1CCC1: O=CC(=O)[C-]1CCC1; 48.2
C#CCSCS([CH2])(=O)=O: C#CCSCS([CH2-])(=O)=O; 57.5
C#CCS[CH]S(C)(=O)=O: C#CCS[CH-]S(C)(=O)=O; 57.6
N#C[CH]C=CC(=O)O: N#C[CH-]C=CC(=O)O; 62.4
C=CCNC(=O)C(N)[S]: C=CCNC(=O)C(N)[S-]; 63.2
C=CC[N]C(=O)C(N)S: C=CC[N-]C(=O)C(N)S; 75.2
[C]#CCSCS(C)(=O)=O: [C-]#CCSCS(C)(=O)=O; 85.1
N#CCC=CC([O])=O: N#CCC=CC(=O)[O-]; 90.0